Computed reaction thermochemistry (isolated molecules, 298.15 K, from a machine-learned potential, ±3 kJ/mol)

reaction	heat of reaction (kJ/mol)
SCc1cnsc1 + chlorine (ClCl) -> SCc1csnc1Cl + hydrogen chloride (Cl)	-126.5
SCc1cnsc1 + chlorine (ClCl) -> SC(Cl)c1cnsc1 + hydrogen chloride (Cl)	-112.7
SCc1cnsc1 + nitric acid (O[N+](=O)[O-]) -> O=[N+]([O-])c1sncc1CS + water (O)	-101.8
SCc1cnsc1 + methane (C) -> methanethiol (CS) + Cc1cnsc1	8.5
CC(=O)CNC(=O)C(N)OC(C)=O + water (O) -> CC(=O)OC(N)C(=O)NCC(C)(O)O	-46.9
CC(=O)CNC(=O)C(N)OC(C)=O + hydroxylamine (NO) -> CC(=O)OC(N)C(=O)NCC(C)=NO + water (O)	-50.3
CC(=O)CNC(=O)C(N)OC(C)=O + hydrogen ([H][H]) -> CC(=O)OC(N)C(=O)NCC(C)O	-79.9
CC(=O)CNC(=O)C(N)OC(C)=O + water (O) -> CC(=O)CNC(=O)C(N)O + acetic acid (CC(=O)O)	-11.6
CC(C)CNS(=O)(=O)CCO -> C=CS(=O)(=O)NCC(C)C + water (O)	56.1
CC(C)CNS(=O)(=O)CCO -> CC(C)CNS(=O)(=O)CC=O + hydrogen ([H][H])	87.1
CC(C)CNS(=O)(=O)CCO + methane (C) -> isobutane (CC(C)C) + CNS(=O)(=O)CCO	20.0
CC(C)CNS(=O)(=O)CCO + chlorine (ClCl) -> CC(CCl)CNS(=O)(=O)CCO + hydrogen chloride (Cl)	-117.7
C=CCNS(=O)(=O)CSC + hydrogen bromide (Br) -> CSCS(=O)(=O)NCCCBr	-69.8
C=CCNS(=O)(=O)CSC + methane (C) -> ethylene (C=C) + CCNS(=O)(=O)CSC	18.2
C=CCNS(=O)(=O)CSC + water (O) -> CSCS(=O)(=O)NCC(C)O	-60.5
C=CCNS(=O)(=O)CSC + hydrogen bromide (Br) -> CSCS(=O)(=O)NCC(C)Br	-85.6
CN(C)CN(C)C(=O)CC(N)=O + methane (C) -> CCC(N)=O + CN(C)CN(C)C=O	32.6
CN(C)CN(C)C(=O)CC(N)=O + chlorine (ClCl) -> CN(CCl)CN(C)C(=O)CC(N)=O + hydrogen chloride (Cl)	-144.8
CN(C)CN(C)C(=O)CC(N)=O + methane (C) -> CCC(=O)N(C)CN(C)C + formamide (NC=O)	44.0
CN(C)CN(C)C(=O)CC(N)=O + water (O) -> CNCN(C)C + NC(=O)CC(=O)O	33.2
O=C(O)NB(O)O + methylamine (CN) -> CNC(=O)NB(O)O + water (O)	-18.1
O=C(O)NB(O)O + water (O) -> NB(O)O + O=C(O)O	41.0
O=C(O)NB(O)O + methanol (CO) -> COC(=O)NB(O)O + water (O)	-19.3